Computed proton affinities (gas phase, 298.15 K, machine-learned potential, ±0.5 kcal/mol)

**Cc1ccc(S)nc1**

ion formed: atom; proton affinity (kcal/mol)
- Cc1ccc(S)[nH+]c1: N; 222.9
- Cc1ccc([SH2+])nc1: S; 189.7

**Fc1ccc(Br)cn1**

- Fc1ccc(Br)c[nH+]1: N; 206.7